# Geometry, computed (isolated molecules, Å, at the energy minimum)

30
C11H18S
H 0.54 1.23 -2.34
H 0.23 -2.58 -0.90
H -1.32 -3.07 -0.22
H 1.31 3.38 -3.17
H -2.46 1.65 -1.93
C 1.51 -2.05 1.50
C -1.98 1.22 -1.05
C 0.22 2.14 -1.86
H -1.03 3.00 -0.40
H 0.59 -3.97 1.11
C -0.71 2.00 -0.69
C 0.30 -2.93 1.22
H 0.86 1.95 0.78
H 0.44 -0.46 2.48
C 0.64 3.32 -2.32
H 1.07 -0.19 -0.49
H -2.69 1.26 -0.22
C 0.38 -0.10 0.36
H -1.54 -0.88 0.90
H -0.39 -2.88 2.07
H 2.23 -2.17 0.69
S -1.66 -0.52 -1.46
C 1.11 -0.59 1.62
C -0.02 1.36 0.53
H 0.33 4.25 -1.87
H 1.98 0.04 1.80
H -0.71 1.43 1.39
C -0.43 -2.46 -0.04
C -0.82 -0.99 0.08
H 2.01 -2.38 2.42
SMILES: C=C[C@H]1CS[C@H]2CCCC[C@@H]2C1